# Torsional energies, computed (gas phase, the rest relaxed at each angle, atoms numbered as in the SMILES, hydrogens last, from a machine-learned potential, ±0.004 eV)

## FCc1ccc(Cl)cc1

F1-C2-C3-C4 angle (degrees)	energy (eV)
0	0.007
30	0.006
60	0.004
90	0.000
120	0.004
150	0.006
180	0.007
210	0.006
240	0.004
270	0.000
300	0.004
330	0.006

## N#Cc1ccc([C@@H]2O[C@@H]2c2cccs2)cc1

O8-C9-C10-C11 angle (degrees)	energy (eV)
0	0.007
30	0.000
60	0.033
90	0.061
120	0.027
150	0.012
180	0.014
210	0.016
240	0.021
270	0.059
300	0.078
330	0.042

## CC#CC1=CCC[C@@H]1NC(C)=O

C7-C8-N9-C10 angle (degrees)	energy (eV)
0	0.187
30	0.154
60	0.025
90	0.003
120	0.026
150	0.055
180	0.163
210	0.307
240	0.320
270	0.173
300	0.044
330	0.088

## CP(C)[C@@H]1COC(=O)C1

C1-P2-C4-C5 angle (degrees)	energy (eV)
0	0.142
30	0.025
60	0.031
90	0.155
120	0.179
150	0.064
180	0.001
210	0.112
240	0.145
270	0.041
300	0.036
330	0.144